# Conformers of CC(C)(C)CC(=O)CCl (computed, isolated molecules, atoms numbered as in the SMILES, hydrogens last, machine-learned potential, ±0.004 eV)

conformer  shape                                                 ΔE (eV)
1          C1-C2-C5-C6 64°; C2-C5-C6-O7 -7°; C5-C6-C8-Cl9 39°    0.000
2          C1-C2-C5-C6 -67°; C2-C5-C6-O7 75°; C5-C6-C8-Cl9 -63°  0.004
3          C1-C2-C5-C6 -67°; C2-C5-C6-O7 75°; C5-C6-C8-Cl9 173°  0.022
4          C1-C2-C5-C6 180°; C2-C5-C6-O7 0°; C5-C6-C8-Cl9 180°   0.040